Calculated bond strengths (gas phase, 298.15 K, ±2 kJ/mol)

**O=CC(CCO)CC1CC1**

bond	radicals formed	bond dissociation enthalpy (kJ/mol)
C-H	O=CC(CCO)CC1[CH]C1 + [H]	455
O-H	[O]CCC(C=O)CC1CC1 + [H]	443
C-H	O=CC(CCO)C[C]1CC1 + [H]	443
C-H	O=CC([CH]CO)CC1CC1 + [H]	412
C-C	[CH2]C(C=O)CCO + [CH]1CC1	412
C-H	O=CC([CH]C1CC1)CCO + [H]	405
C-O	[CH2]CC(C=O)CC1CC1 + [OH]	397
C-H	O=CC(C[CH]O)CC1CC1 + [H]	390
C-H	O=[C]C(CCO)CC1CC1 + [H]	373
C-C	[CH2]C(C=O)CC1CC1 + [CH2]O	365
C-H	O=C[C](CCO)CC1CC1 + [H]	360
C-C	[CH]=O + OCC[CH]CC1CC1	346
C-C	O=C[CH]CC1CC1 + [CH2]CO	335
C-C	O=C[CH]CCO + [CH2]C1CC1	318

**COP(=O)(OC)OCC(=O)OCCl**

bond	radicals formed	bond dissociation enthalpy (kJ/mol)
O-P	CO[P](=O)OC + [O]CC(=O)OCCl	482
O-P	C[O] + CO[P](=O)OCC(=O)OCCl	475
C-H	[CH2]OP(=O)(OC)OCC(=O)OCCl + [H]	422
C-H	COP(=O)(OC)OCC(=O)O[CH]Cl + [H]	415
C-O	COP(=O)(OC)OC[C]=O + [O]CCl	405
C-O	[CH3] + COP([O])(=O)OCC(=O)OCCl	394
C-H	COP(=O)(OC)O[CH]C(=O)OCCl + [H]	390
C-C	[CH2]OP(=O)(OC)OC + O=[C]OCCl	387
C-O	COP(=O)(OC)OCC([O])=O + [CH2]Cl	373
C-O	COP([O])(=O)OC + [CH2]C(=O)OCCl	358
C-Cl	[CH2]OC(=O)COP(=O)(OC)OC + [Cl]	346